A distorted molecule, computed positions (Å) and forces (meV/Å, ±9). Atoms in the order of the SMILES, hydrogens last

COC(O)(O)COC(F)(F)F

Energy above the relaxed shape: 257 meV

atom x y z Fx Fy Fz
C1 1.098 0.486 -2.418 22 11 -28
O2 0.918 0.053 -1.073 8 19 -169
C3 -0.027 0.758 -0.361 616 -115 489
O4 -1.304 0.691 -0.928 180 -98 380
O5 0.310 2.107 -0.307 -22 49 -57
C6 0.062 0.181 1.076 -5924 688 -1865
O7 -0.596 -1.126 0.956 759 383 358
C8 -0.535 -1.858 2.076 -59 -36 -139
F9 -1.140 -3.009 1.850 -40 -46 29
F10 -1.139 -1.259 3.108 -14 -10 39
F11 0.719 -2.105 2.456 44 -11 38
H12 1.799 -0.213 -2.860 -4 5 -6
H13 1.511 1.493 -2.445 -15 -25 3
H14 0.157 0.459 -2.965 7 -3 2
H15 -1.622 -0.211 -0.818 7 -4 13
H16 -0.503 2.606 -0.415 -3 18 -4
H17 1.003 0.130 1.408 3450 -334 1194
H18 -0.631 0.811 1.693 987 -492 -279